Calculated positions (Å) and forces (eV/Å, ±0.009), distorted molecules. Atoms in the order of the SMILES, hydrogens last

# Nc1ccc(CC=C=C[C@H]2CO2)cc1

Energy above the relaxed shape: 0.390 eV

N1: at (3.437, 3.394, -0.698); force (1.679, 1.442, 1.621)
C2: at (2.245, 2.674, -0.777); force (0.725, -0.232, -0.050)
C3: at (2.283, 1.275, -0.683); force (0.847, 0.291, 0.348)
C4: at (1.127, 0.557, -0.812); force (-1.545, 0.597, -0.171)
C5: at (-0.108, 1.181, -1.059); force (0.061, 0.755, -0.563)
C6: at (-1.410, 0.392, -1.214); force (1.115, 0.175, 1.263)
C7: at (-1.869, -0.082, 0.155); force (-0.544, 0.940, 0.369)
C8: at (-2.036, -1.328, 0.511); force (0.405, -0.117, -0.128)
C9: at (-2.092, -2.598, 0.841); force (-0.489, 0.925, -0.292)
C10: at (-1.015, -3.301, 1.503); force (2.036, 0.336, -0.392)
C11: at (-1.263, -4.432, 2.350); force (1.942, -0.585, 1.487)
O12: at (-0.752, -4.665, 1.053); force (-0.376, 0.238, -0.279)
C13: at (-0.098, 2.586, -1.204); force (-0.634, -1.336, 0.274)
C14: at (1.049, 3.321, -1.065); force (0.569, -0.259, 0.329)
H15: at (3.331, 4.399, -0.389); force (0.018, -1.797, -0.609)
H16: at (4.223, 2.969, -0.123); force (-1.714, 0.551, -1.111)
H17: at (3.230, 0.760, -0.460); force (-0.489, 0.368, -0.176)
H18: at (1.105, -0.487, -0.689); force (0.263, -1.214, 0.093)
H19: at (-2.152, 1.021, -1.667); force (-0.424, 0.303, -0.160)
H20: at (-1.254, -0.463, -1.836); force (0.090, -0.544, -0.493)
H21: at (-2.107, 0.723, 0.887); force (0.173, -0.680, -0.550)
H22: at (-3.003, -3.125, 0.666); force (-0.504, -0.431, -0.035)
H23: at (-0.069, -2.739, 1.626); force (-0.743, -0.249, 0.068)
H24: at (-0.550, -4.694, 3.169); force (-0.679, 0.380, -0.674)
H25: at (-2.254, -4.712, 2.527); force (-1.422, -0.534, 0.134)
H26: at (-1.024, 3.099, -1.366); force (-0.392, 0.162, -0.198)
H27: at (1.020, 4.386, -1.129); force (0.034, 0.515, -0.103)

# CS[C@H]1CC[C@@H]1CC#N

Energy above the relaxed shape: 6.631 eV

C1: at (1.691, 2.444, -0.200); force (9.984, 3.224, -1.045)
S2: at (1.003, 1.675, 1.008); force (-2.828, -3.553, 4.868)
C3: at (0.480, 0.217, 0.158); force (-3.492, 2.139, -6.085)
C4: at (1.259, -1.036, -0.400); force (3.774, 2.691, 0.149)
C5: at (0.038, -1.836, -0.178); force (-1.945, -6.080, -3.459)
C6: at (-0.496, -0.757, 0.590); force (-4.145, 0.229, 8.575)
C7: at (-2.230, -0.625, 0.614); force (5.003, 5.327, 3.541)
C8: at (-2.520, -0.282, -0.663); force (-5.075, -0.724, -10.696)
N9: at (-2.951, -0.215, -1.845); force (3.048, 0.005, 7.245)
H10: at (2.259, 3.454, 0.305); force (-1.245, -2.609, -0.776)
H11: at (2.733, 1.890, -0.622); force (-2.917, 1.367, 0.612)
H12: at (1.221, 2.979, -0.891); force (-2.622, 1.201, -3.359)
H13: at (-0.306, 0.649, -0.812); force (2.654, -0.585, 1.741)
H14: at (1.960, -1.042, 0.544); force (-0.356, -1.120, -2.205)
H15: at (1.747, -0.892, -1.471); force (-0.679, -0.641, 2.550)
H16: at (0.096, -3.024, 0.204); force (-0.012, 3.391, -0.630)
H17: at (-0.681, -1.988, -1.215); force (2.165, 0.681, 2.508)
H18: at (-0.330, -0.820, 1.843); force (-0.299, -0.582, -2.921)
H19: at (-2.419, 0.447, 1.193); force (0.427, -2.804, -0.762)
H20: at (-2.423, -1.435, 1.235); force (-1.439, -1.558, 0.146)

# C#Cc1ccnc(F)n1

Energy above the relaxed shape: 0.885 eV

C1: at (-1.478, 2.743, 0.355); force (2.340, -4.328, -0.318)
C2: at (-0.938, 1.647, 0.296); force (-1.108, 2.465, -0.055)
C3: at (-0.307, 0.408, 0.143); force (-2.132, -2.640, 1.674)
C4: at (0.785, 0.202, -0.655); force (1.373, 0.571, 0.097)
C5: at (1.427, -0.979, -0.650); force (-2.487, -3.712, 1.300)
N6: at (0.831, -2.125, 0.057); force (5.215, 2.653, -3.916)
C7: at (-0.201, -1.780, 0.660); force (-3.248, -0.464, 2.211)
F8: at (-0.748, -2.801, 1.321); force (-0.547, -0.080, 0.335)
N9: at (-0.900, -0.659, 0.805); force (1.346, 2.123, -1.022)
H10: at (-2.024, 3.565, 0.474); force (-1.683, 2.853, 0.339)
H11: at (1.278, 0.999, -1.133); force (0.134, 1.016, -0.661)
H12: at (2.228, -1.151, -1.324); force (0.798, -0.455, 0.019)

# C=CC(=C)/C=C/CF

Energy above the relaxed shape: 0.166 eV

C1: at (-2.185, -1.491, -0.452); force (-0.104, 0.014, -0.111)
C2: at (-1.700, -0.528, -1.243); force (-1.277, 0.646, -2.058)
C3: at (-0.459, 0.214, -1.005); force (-0.075, 0.044, -0.119)
C4: at (-0.129, 1.246, -1.799); force (0.034, 0.017, 0.000)
C5: at (0.414, -0.211, 0.101); force (-0.028, -0.043, -0.004)
C6: at (1.055, 0.627, 0.919); force (0.009, 0.012, 0.014)
C7: at (1.990, 0.162, 1.977); force (0.026, 0.010, 0.019)
F8: at (1.586, 0.647, 3.218); force (-0.006, -0.005, -0.005)
H9: at (-1.681, -1.793, 0.455); force (0.027, 0.017, 0.008)
H10: at (-3.111, -1.992, -0.692); force (0.013, 0.004, 0.007)
H11: at (-2.307, -0.217, -2.221); force (1.402, -0.714, 2.255)
H12: at (0.801, 1.781, -1.668); force (-0.001, -0.002, 0.003)
H13: at (-0.783, 1.559, -2.601); force (-0.008, -0.006, 0.004)
H14: at (0.533, -1.280, 0.250); force (0.005, 0.002, -0.002)
H15: at (0.912, 1.697, 0.829); force (-0.001, 0.011, -0.001)
H16: at (2.012, -0.926, 2.034); force (-0.005, -0.006, -0.007)
H17: at (3.001, 0.534, 1.810); force (-0.010, 0.000, -0.004)

# COC(=O)[C@H](C[SiH3])C(=O)O

Energy above the relaxed shape: 3.344 eV

C1: at (-2.455, -1.264, -2.070); force (1.678, 0.143, 2.511)
O2: at (-1.121, -0.696, -1.676); force (-0.984, 1.233, 1.825)
C3: at (-1.141, 0.120, -0.538); force (-2.707, -2.717, -1.630)
O4: at (-2.246, 0.245, 0.084); force (3.946, 0.567, -1.059)
C5: at (0.266, 0.497, -0.217); force (-5.953, 0.601, 9.473)
C6: at (0.887, -0.534, 0.731); force (0.926, -1.020, -4.092)
Si7: at (2.582, -0.103, 1.171); force (3.601, -2.491, 1.374)
C8: at (0.243, 1.886, 0.952); force (-6.505, -6.501, -5.139)
O9: at (1.190, 2.449, 0.997); force (9.382, 5.374, 1.338)
O10: at (-0.893, 2.202, 1.415); force (-3.839, -1.529, 0.945)
H11: at (-3.129, -0.435, -2.093); force (-0.409, 0.353, -1.240)
H12: at (-2.092, -1.850, -2.889); force (-0.984, -0.046, -0.770)
H13: at (-2.872, -1.860, -1.229); force (0.676, -0.042, -0.591)
H14: at (0.872, 0.753, -0.895); force (4.025, 1.862, -5.556)
H15: at (0.361, -0.849, 1.538); force (-2.013, -0.309, 2.516)
H16: at (0.963, -1.475, 0.129); force (0.291, 0.419, 0.357)
H17: at (3.349, -1.570, 1.695); force (-1.253, 2.007, -0.878)
H18: at (2.853, 0.730, 2.325); force (-0.325, 0.402, 0.300)
H19: at (3.455, 0.364, 0.073); force (-0.394, 0.024, -0.169)
H20: at (-1.551, 1.438, 1.142); force (0.844, 1.668, 0.483)

# C[S@](=O)COC(=O)CBr

Energy above the relaxed shape: 0.599 eV

C1: at (-1.272, 1.877, -0.096); force (-0.401, 1.846, 1.083)
S2: at (0.297, 1.801, 0.822); force (-0.080, -2.013, -0.065)
O3: at (1.094, 3.018, 0.711); force (0.002, 1.204, -0.281)
C4: at (1.095, 0.723, -0.429); force (-0.349, -1.265, 0.238)
O5: at (0.362, -0.517, -0.603); force (0.384, -0.826, 0.706)
C6: at (0.662, -1.550, 0.270); force (1.875, 2.178, 2.067)
O7: at (1.539, -1.436, 1.155); force (-2.504, -0.703, -2.699)
C8: at (-0.272, -2.717, 0.094); force (0.712, -0.850, -1.601)
Br9: at (-2.024, -2.271, 0.810); force (0.272, -0.048, -0.235)
H10: at (-0.997, 2.400, -1.039); force (-0.608, -0.656, 0.330)
H11: at (-1.872, 2.631, 0.565); force (0.661, -1.551, -1.340)
H12: at (-1.736, 0.853, -0.157); force (0.519, 1.244, -0.063)
H13: at (2.105, 0.510, -0.098); force (0.075, 0.116, 0.114)
H14: at (1.078, 1.186, -1.405); force (-0.034, 0.381, -0.041)
H15: at (-0.346, -2.991, -1.043); force (-0.099, 0.498, 2.277)
H16: at (0.136, -3.551, 0.694); force (-0.423, 0.444, -0.488)